Calculated geometry (isolated molecules, Å, at the energy minimum)

Br[C@@H]1CC[C@H](c2ccccc2)CC1, C12H15Br:

Rotational constants (GHz): 1.454, 0.275, 0.255

28
Br[C@@H]1CC[C@H](c2ccccc2)CC1
C 1.306 -1.653 -1.331
H 0.303 1.504 3.273
H -1.987 -0.912 -0.407
H 0.514 1.651 0.807
H 2.495 -0.728 -4.368
H -2.171 -1.057 2.047
H 1.292 -2.504 -0.662
H 2.455 -2.670 -2.831
H 0.017 -0.228 3.158
C -2.252 -0.079 1.561
H 1.638 0.457 1.432
C -0.125 0.728 2.640
C 0.662 -0.477 -0.949
C -1.624 0.929 2.508
C 0.578 0.673 1.290
C 1.346 0.521 -3.048
H -1.696 0.816 -0.313
C 0.691 0.610 -1.826
H 1.357 1.372 -3.715
C -0.045 -0.389 0.379
H -3.314 0.134 1.437
C 1.986 -0.659 -3.417
H 0.070 -1.359 0.875
C -1.546 -0.130 0.212
H -2.108 0.906 3.480
Br -2.000 2.758 1.878
H 0.196 1.534 -1.555
C 1.963 -1.747 -2.554

Br[C@@H]1CC[C@@H](c2ccccc2)CC1, C12H15Br:

Rotational constants (GHz): 2.474, 0.197, 0.197

28
Br[C@@H]1CC[C@@H](c2ccccc2)CC1
C -0.454 0.107 -0.192
Br -1.422 4.755 -0.089
H 0.289 3.058 -1.873
C -1.348 2.131 1.027
H -1.281 2.278 -1.740
C 1.327 -3.808 0.151
H 0.499 0.575 -2.075
H -0.485 -4.524 -0.746
H 0.300 0.894 1.666
C 1.445 -1.423 0.486
C -0.312 2.398 -1.249
C -0.530 3.024 0.114
H -1.496 -2.283 -0.936
H -1.439 -0.024 -0.654
C -0.509 -2.393 -0.506
H 0.424 3.273 0.578
C -0.668 0.770 1.171
H -2.343 2.004 0.594
H 1.360 1.165 -0.666
H 1.773 -4.788 0.236
C 2.018 -2.684 0.595
H -1.268 0.122 1.811
H -1.475 2.605 1.999
C 0.362 1.035 -1.095
H 1.996 -0.559 0.835
C 0.173 -1.259 -0.067
H 3.004 -2.790 1.025
C 0.061 -3.658 -0.399

CCC[C@H](O)CCO, C6H14O2:

Rotational constants (GHz): 4.781, 0.860, 0.767

22
CCC[C@H](O)CCO
C 1.364 0.156 1.271
H 0.046 1.816 0.964
H 2.139 0.473 0.569
H 1.332 -0.933 1.229
C 0.022 0.729 0.834
H 1.815 1.681 2.742
C 1.737 0.595 2.680
O -1.563 1.103 -0.960
H 2.692 0.172 2.988
C -0.560 -1.043 -0.892
H 0.981 0.275 3.397
O -2.325 -0.996 -2.594
H 0.375 -1.568 -0.688
C -0.979 -1.334 -2.326
C -0.344 0.432 -0.612
H -1.319 -1.434 -0.210
H -0.778 0.353 1.477
H -1.449 2.042 -0.803
H -0.302 -0.814 -3.015
H 0.458 0.796 -1.267
H -2.450 -0.102 -2.262
H -0.891 -2.401 -2.524

Fc1ccc([C@H]2CCO2)cc1, C9H9FO:

Rotational constants (GHz): 3.511, 0.575, 0.528

20
Fc1ccc([C@H]2CCO2)cc1
H 0.627 -1.974 0.961
O 2.265 0.110 0.203
H 1.090 -1.330 2.558
H -3.322 1.715 0.035
C -0.145 -0.022 -1.323
H 0.752 -0.486 -1.707
H -1.329 1.420 1.501
C -0.167 0.424 -0.003
H -1.247 -0.176 -3.178
C 2.636 -1.073 0.946
H 3.011 -1.857 0.291
H 1.039 0.969 1.669
C -1.249 0.153 -2.149
C -2.429 1.228 -0.326
H 3.381 -0.839 1.707
C -2.372 0.771 -1.629
C 1.211 -1.222 1.484
F -3.444 0.943 -2.422
C -1.310 1.055 0.482
C 1.001 0.191 0.900